## Isomers, computed (isolated molecules, 298.15 K)

### C9H15FN7O2P (±1.3 kJ/mol)

isomer,ΔH relative to the lowest isomer listed (kJ/mol)
CO[C@@H](OC[C@@H](c1c[nH]nn1)n1nnnc1F)P(C)C,0
CO[C@@H](OC[C@H](c1c[nH]nn1)n1nnnc1F)P(C)C,7

### C13H25NO4S3 (±1.3 kJ/mol)

isomer,ΔH relative to the lowest isomer listed (kJ/mol)
CC[C@@H]1CCCC[C@H]2[C@@H]1S[C@H](S(C)(=O)=O)C[C@H]2S(N)(=O)=O,0
CC[C@@H]1CCCC[C@H]2[C@@H]1S[C@H](S(C)(=O)=O)C[C@@H]2S(N)(=O)=O,11
CC[C@@H]1CCCC[C@@H]2[C@H]1S[C@@H](S(C)(=O)=O)C[C@H]2S(N)(=O)=O,22
CC[C@@H]1CCCC[C@@H]2[C@@H]1S[C@@H](S(C)(=O)=O)C[C@@H]2S(N)(=O)=O,24

### C10H17F3N2 (±3 kJ/mol)

isomer,ΔH relative to the lowest isomer listed (kJ/mol)
NC[C@@H]1C[C@H]2CCC[C@@]2(C(F)(F)F)CN1,0
CN[C@@H]1CCC[C@@H]2CCN[C@@]21C(F)(F)F,32
CN(CF)[C@@H]1C[C@H]2[C@@H]1CCN[C@H]2C(F)F,149